Computed positions (Å), relaxed molecules. Atoms in no particular order

H1: at (0.292, 4.225, 0.658)
O2: at (-0.743, -2.354, 1.191)
F3: at (-0.053, -3.977, 2.549)
C4: at (0.265, -0.235, 1.118)
H5: at (-1.030, 0.954, -2.358)
N6: at (0.659, -0.310, -2.796)
H7: at (0.260, -1.104, -2.313)
H8: at (1.773, 3.185, 0.284)
C9: at (0.697, 3.305, 0.264)
F10: at (-1.769, -4.244, 1.275)
O11: at (-0.148, -0.054, -0.156)
C12: at (-0.021, -1.337, 1.802)
C13: at (-0.089, 2.355, -0.241)
C14: at (-1.105, -3.364, 1.996)
F15: at (-1.884, -2.962, 3.002)
H16: at (0.447, -0.419, -3.778)
H17: at (1.522, 1.029, -0.721)
H18: at (0.468, 1.765, -2.830)
H19: at (0.832, 0.556, 1.590)
C20: at (0.434, 1.081, -0.823)
H21: at (-1.166, 2.478, -0.254)
H22: at (0.293, -1.486, 2.822)
C23: at (0.064, 0.915, -2.281)

Bonds of each atom but hydrogen, with their lengths:
O2: C12 1.389, C14 1.341
F3: C14 1.337
C4: O11 1.351, C12 1.328, H19 1.082
N6: H7 1.011, H16 1.011, C23 1.456
C9: H1 1.080, H8 1.083, C13 1.332
F10: C14 1.317
O11: C4 1.351, C20 1.439
C12: O2 1.389, C4 1.328, H22 1.078
C13: C9 1.332, C20 1.495, H21 1.084
C14: O2 1.341, F3 1.337, F10 1.317, F15 1.334
F15: C14 1.334
C20: O11 1.439, C13 1.495, H17 1.094, C23 1.513
C23: H5 1.097, N6 1.456, H18 1.090, C20 1.513

Double bonds: C4=C12, C9=C13

SMILES: C=C[C@H](CN)O/C=C\OC(F)(F)F

Atoms in the order of the SMILES: C9, C13, C20, C23, N6, O11, C4, C12, O2, C14, F10, F15, F3

---

H1: at (2.732, -2.052, 0.580)
H2: at (0.447, 1.998, -1.735)
H3: at (1.304, 1.209, 0.437)
H4: at (-0.353, -1.812, -0.683)
H5: at (0.856, -0.983, -2.964)
C6: at (0.727, 0.530, -0.195)
O7: at (0.474, -2.052, -0.261)
O8: at (2.499, -1.124, 0.496)
O9: at (-0.674, 0.697, 0.143)
H10: at (1.906, 1.031, -1.918)
H11: at (-2.582, 1.633, 1.787)
H12: at (-2.688, 0.076, 2.636)
C13: at (-0.991, 0.290, 1.382)
C14: at (-2.430, 0.559, 1.700)
O15: at (-0.190, -0.224, 2.124)
C16: at (0.856, 0.994, -1.635)
S17: at (-0.053, -0.008, -2.851)
H18: at (-3.063, 0.197, 0.895)
B19: at (1.223, -0.961, 0.064)

Bonds of each atom but hydrogen, with their lengths:
C6: H3 1.092, O9 1.451, C16 1.518, B19 1.593
O7: H4 0.959, B19 1.363
O8: H1 0.960, B19 1.357
O9: C6 1.451, C13 1.342
C13: O9 1.342, C14 1.498, O15 1.207
C14: H11 1.088, H12 1.084, C13 1.498, H18 1.086
O15: C13 1.207
C16: H2 1.089, C6 1.518, H10 1.088, S17 1.819
S17: H5 1.338, C16 1.819
B19: C6 1.593, O7 1.363, O8 1.357

Double bond: C13=O15

SMILES: CC(=O)O[C@H](CS)B(O)O

Atoms in the order of the SMILES: C14, C13, O15, O9, C6, C16, S17, B19, O8, O7